Vibrations, calculated (gas phase, harmonic):

CO[C@](O)(CN(C)C)C(F)F, C6H13F2NO2:

Vibrational wavenumbers, cm⁻¹: 47, 64, 88, 98, 150, 196, 225, 238, 246, 264, 271, 355, 378, 398, 423, 443, 497, 564, 635, 673, 705, 806, 886, 927, 1066, 1070, 1073, 1104, 1123, 1128, 1130, 1182, 1185, 1194, 1208, 1235, 1260, 1313, 1328, 1384, 1396, 1431, 1446, 1470, 1473, 1479, 1495, 1498, 1509, 1513, 1515, 1523, 1524, 2970, 2973, 3028, 3029, 3086, 3093, 3106, 3119, 3122, 3132, 3150, 3159, 3548
Zero-point energy: 528.4 kJ/mol
Entropy at 298.15 K (vibrations below 60 cm^-1 counted as 60): 459.1 J/(mol K)
Rotational constants (GHz): 1.469, 0.823, 0.655

CC(C)(C)c1ccc([Si](C)(C)C)[nH]1, C11H21NSi:

Vibrational wavenumbers, cm⁻¹: 10, 32, 72, 74, 127, 149, 165, 165, 173, 191, 193, 208, 229, 272, 273, 295, 297, 320, 345, 352, 426, 428, 485, 494, 595, 642, 649, 675, 698, 705, 707, 771, 772, 791, 839, 859, 863, 863, 866, 944, 955, 963, 966, 992, 1047, 1053, 1064, 1149, 1212, 1244, 1246, 1260, 1287, 1288, 1295, 1322, 1377, 1400, 1405, 1428, 1450, 1457, 1459, 1461, 1469, 1471, 1477, 1485, 1488, 1488, 1494, 1508, 1511, 1526, 1607, 3023, 3024, 3024, 3027, 3030, 3034, 3096, 3100, 3101, 3103, 3110, 3112, 3112, 3114, 3115, 3116, 3117, 3118, 3235, 3256, 3663
Zero-point energy: 777.3 kJ/mol
Entropy at 298.15 K (vibrations below 60 cm^-1 counted as 60): 544.9 J/(mol K)
Rotational constants (GHz): 1.386, 0.352, 0.330

C(=C/[C@H]1CCO1)/c1ccc2ncccc2c1, C14H13NO:

Vibrational wavenumbers, cm⁻¹: 39, 51, 72, 96, 131, 153, 182, 259, 286, 348, 400, 408, 457, 472, 493, 536, 569, 608, 644, 665, 705, 754, 757, 784, 798, 814, 849, 861, 895, 932, 942, 965, 970, 978, 989, 995, 998, 1000, 1016, 1047, 1109, 1124, 1135, 1159, 1173, 1189, 1218, 1222, 1256, 1264, 1268, 1291, 1294, 1350, 1356, 1358, 1390, 1412, 1448, 1467, 1497, 1501, 1535, 1538, 1612, 1638, 1669, 1684, 3040, 3044, 3086, 3106, 3144, 3152, 3163, 3165, 3173, 3177, 3181, 3208, 3208
Zero-point energy: 621.6 kJ/mol
Entropy at 298.15 K (vibrations below 60 cm^-1 counted as 60): 474.5 J/(mol K)
Rotational constants (GHz): 1.081, 0.306, 0.249